## Deprotonation enthalpies (calculated, isolated molecules, 298.15 K, ±2 kJ/mol)

### CN(C)C1CC(=O)N(c2ccccc2)C1

ion formed	atom	deprotonation enthalpy (kJ/mol)
CN(C)C1[CH-]C(=O)N(c2ccccc2)C1	C	1512.4

### Nc1cccc(C(=O)NCCl)c1

ion formed	atom	deprotonation enthalpy (kJ/mol)
Nc1cccc(C(=O)[N-]CCl)c1	N	1437.9
[NH-]c1cccc(C(=O)NCCl)c1	N	1491.7

### O=C1CC(C2CC2)CN1C1CC1

ion formed	atom	deprotonation enthalpy (kJ/mol)
O=C1[CH-]C(C2CC2)CN1C1CC1	C	1557.0

### CC(=O)OCC(C)C(C)=O

ion formed	atom	deprotonation enthalpy (kJ/mol)
[CH2-]C(=O)C(C)COC(C)=O	C	1513.5
[CH2-]C(=O)OCC(C)C(C)=O	C	1521.8

### CSc1cccc(C(=O)CCO)c1

ion formed	atom	deprotonation enthalpy (kJ/mol)
CSc1cccc(C(=O)[CH-]CO)c1	C	1466.4
CSc1cccc(C(=O)CC[O-])c1	O	1524.7